Effects of one substituent (calculated, isolated molecules, 298.15 K, machine-learned potential, ±0.02 eV):

**Bond dissociation enthalpy**

substituent       molecule                product                          bond dissociation enthalpy (eV)
silyl             FCC1=CCCC1[SiH3]        FCC1=CC[CH]C1[SiH3] + [H]        4.111
methylsulfonyl    CS(=O)(=O)C1CCC=C1CF    CS(=O)(=O)C1[CH]CC=C1CF + [H]    4.178
H                 FCC1=CCCC1              FCC1=CC[CH]C1 + [H]              4.190
4-methoxyphenyl   COc1ccc(C2CCC=C2CF)cc1  COc1ccc(C2[CH]CC=C2CF)cc1 + [H]  4.197
vinyl             C=CC1CCC=C1CF           C=CC1[CH]CC=C1CF + [H]           4.214
formyl            O=CC1CCC=C1CF           O=CC1[CH]CC=C1CF + [H]           4.217
propynyl          CC#CC1CCC=C1CF          CC#CC1[CH]CC=C1CF + [H]          4.254
trifluoromethoxy  FCC1=CCCC1OC(F)(F)F     FCC1=CC[CH]C1OC(F)(F)F + [H]     4.265

substituent  molecule                 product                          bond dissociation enthalpy (eV)
benzyl       NCc1cccc(CCCc2ccccc2)c1  NCc1[c]c(CCCc2ccccc2)ccc1 + [H]  4.858
cyclopropyl  NCc1cccc(CCC2CC2)c1      NCc1[c]c(CCC2CC2)ccc1 + [H]      4.865
H            CCc1cccc(CN)c1           CCc1[c]c(CN)ccc1 + [H]           4.869
tert-butyl   CC(C)(C)CCc1cccc(CN)c1   CC(C)(C)CCc1[c]c(CN)ccc1 + [H]   4.870
mercapto     NCc1cccc(CCS)c1          NCc1[c]c(CCS)ccc1 + [H]          4.872
acetoxy      CC(=O)OCCc1cccc(CN)c1    CC(=O)OCCc1[c]c(CN)ccc1 + [H]    4.875
cyano        N#CCCc1cccc(CN)c1        N#CCCc1[c]c(CN)ccc1 + [H]        4.883
carbamoyl    NCc1cccc(CCC(N)=O)c1     NCc1[c]c(CCC(N)=O)ccc1 + [H]     4.891

**Loss of hydrogen from the alcohol**

substituent      molecule              product                         reaction enthalpy (eV)
4-methoxyphenyl  COc1ccc(C(CO)CCl)cc1  COc1ccc(C(C=O)CCl)cc1 + [H][H]  0.774
H                OCCCCl                O=CCCCl + [H][H]                0.783
methyl           CC(CO)CCl             CC(C=O)CCl + [H][H]             0.793
cyclobutyl       OCC(CCl)C1CCC1        O=CC(CCl)C1CCC1 + [H][H]        0.823
amino            NC(CO)CCl             NC(C=O)CCl + [H][H]             0.880
bromo            OCC(Br)CCl            O=CC(Br)CCl + [H][H]            0.947